Bonds broken and formed (computed, isolated molecules, 298.15 K, bond dissociation enthalpies in kcal/mol, from a machine-learned potential, ±0.5 kcal/mol)

ClCc1cccnc1 + BrBr → Br + ClCc1cccnc1Br; broken H-C in ClCc1cccnc1 107.3, Br-Br in BrBr 46.0; formed H-Br in Br 87.2, C-Br in ClCc1cccnc1Br 77.3; ΔH 153.3 - 164.5 = -11.2 kcal/mol